Enthalpies of isomers (calculated, gas phase, 298.15 K, ±0.03 eV):

**C11H20N6O3**

isomer	enthalpy above the lowest of these (eV)
CN[C@H](NC(C)=O)C(C)(C)n1nncc1/C(=N\O)OC	0.576
CCOc1nnc(C(=O)N[C@]2(NOC)CCCNC2)[nH]1	0.000

**C7H10O3**

isomer	enthalpy above the lowest of these (eV)
C=COC/C=C/OC(C)=O	0.440
C=COC/C=C/CC(=O)O	0.117
C=CO[C@H](C=O)/C=C/OC	1.526
C=COC/C=C/C(=O)OC	0.485
C=CO[C@H](C=O)/C=C\CO	1.233
C=C(C)/C=C/OCC(=O)O	0.000